**Computed enthalpies of isomers (gas phase, 298.15 K)**

C9H10O3S2 (±3 kJ/mol):

| isomer | ΔH relative to the lowest isomer listed (kJ/mol) |
| --- | --- |
| C[S@](=O)C(=O)/C=C\[C@@H](O)c1cccs1 | 108.8 |
| CS(=O)(=O)CC(=O)/C=C/c1cccs1 | 19.2 |
| C[S@](=O)[C@H]1C(=O)OC[C@@H]1c1cccs1 | 0.1 |
| C[S@](=O)[C@@H]1COC(=O)[C@H]1c1cccs1 | 0.0 |

C7H11NO3 (±0.9 kJ/mol):

| isomer | ΔH relative to the lowest isomer listed (kJ/mol) |
| --- | --- |
| C=C(CO/C=C\CC)[N+](=O)[O-] | 3.6 |
| C=C(CO/C=C/CC)[N+](=O)[O-] | 0.0 |

C9H19BO3Si (±1 kJ/mol):

| isomer | ΔH relative to the lowest isomer listed (kJ/mol) |
| --- | --- |
| CC(=O)[C@H]1CC[C@@H]1[Si](C)(C)CB(O)O | 16.6 |
| CC(=O)[C@H]1CC[C@H]1[Si](C)(C)CB(O)O | 0.0 |

C9H13N3O3S2 (±1.1 kJ/mol):

| isomer | ΔH relative to the lowest isomer listed (kJ/mol) |
| --- | --- |
| O=[N+]([O-])[C@H]1CCCSC[C@H]1COc1ncsn1 | 0.1 |
| O=[N+]([O-])[C@H]1CCCSC[C@@H]1COc1ncsn1 | 0.0 |

C16H16N2O (±3 kJ/mol):

| isomer | ΔH relative to the lowest isomer listed (kJ/mol) |
| --- | --- |
| CNc1occ2nccc([C@H](C)c3ccccc3)c12 | 176.5 |
| C[C@H](c1c[nH]c2ccccc12)[C@@H]1COc2[nH]ccc21 | 158.2 |
| C(=N\c1ccccc1)/c1ccc2c(c1)CCOCN2 | 146.7 |
| O=C(Nc1ccccc1)c1cccc2c1NCCC2 | 5.6 |
| O=C(N[C@H]1CCCc2ccccc21)c1ccccn1 | 0.0 |

C4H5FN2O3 (±1.9 kJ/mol):

| isomer | ΔH relative to the lowest isomer listed (kJ/mol) |
| --- | --- |
| O=C(C[N+](=O)[O-])/N=C/CF | 40.2 |
| O=C1N[C@H]([N+](=O)[O-])[C@H]1CF | 0.0 |